Geometry and vibrations, calculated (gas phase, Å, at the energy minimum)

CC(C)[C@H]1CCNCN1, C7H16N2

Harmonic vibrations (cm^-1): 67, 114, 188, 217, 249, 256, 321, 338, 407, 420, 454, 490, 513, 612, 755, 808, 840, 867, 911, 933, 936, 974, 981, 1001, 1043, 1076, 1109, 1131, 1156, 1165, 1201, 1206, 1231, 1280, 1292, 1345, 1352, 1363, 1369, 1386, 1396, 1402, 1405, 1420, 1475, 1479, 1486, 1495, 1497, 1499, 1506, 1512, 1523, 2979, 2994, 3007, 3025, 3029, 3031, 3042, 3079, 3090, 3097, 3103, 3110, 3121, 3140, 3478, 3502
Zero-point energy: 6.340 eV
Entropy at 298.15 K (vibrations below 60 cm^-1 counted as 60): 392.7 J/(mol K)
Rotational constants (GHz): 3.024, 1.088, 0.855

25
CC(C)[C@H]1CCNCN1
C -1.1974 0.6388 2.2325
C -0.7035 -0.4555 1.2930
C 0.1141 -1.4794 2.0729
C 0.0869 0.1413 0.1276
C 0.7135 -0.9068 -0.7941
C 1.3958 -0.2313 -1.9832
N 0.5341 0.7040 -2.6978
C -0.0821 1.6398 -1.7701
N -0.7687 1.0644 -0.6234
H -1.8156 0.2157 3.0243
H -0.3472 1.1364 2.7041
H -1.7723 1.3912 1.6994
H -1.5744 -0.9667 0.8636
H -0.4409 -1.8172 2.9476
H 0.3633 -2.3560 1.4780
H 1.0462 -1.0322 2.4251
H 0.8982 0.7501 0.5494
H 1.4430 -1.5147 -0.2569
H -0.0744 -1.5787 -1.1537
H 2.2599 0.3342 -1.6229
H 1.7715 -0.9729 -2.6872
H -0.1904 0.1899 -3.1854
H 0.7125 2.2806 -1.3814
H -0.7834 2.2664 -2.3177
H -1.5886 0.5586 -0.9437

N#CN1C[C@H](CO)CC1=O, C6H8N2O2

Harmonic vibrations (cm^-1): 58, 89, 121, 153, 173, 254, 257, 347, 391, 468, 492, 538, 572, 627, 706, 776, 854, 911, 953, 1024, 1058, 1074, 1091, 1141, 1186, 1214, 1224, 1261, 1284, 1293, 1312, 1338, 1382, 1407, 1464, 1472, 1526, 1537, 1823, 2298, 2999, 3047, 3062, 3069, 3107, 3128, 3140, 3860
Zero-point energy: 3.878 eV
Entropy at 298.15 K (vibrations below 60 cm^-1 counted as 60): 404.9 J/(mol K)
Rotational constants (GHz): 2.110, 0.999, 0.770

18
N#CN1C[C@H](CO)CC1=O
N 1.5747 -0.8270 3.4655
C 0.9560 -0.7254 2.4899
N 0.2853 -0.6071 1.3373
C 0.9167 -0.7797 0.0255
C -0.1506 -0.2261 -0.9269
C 0.0469 1.2597 -1.1574
O 1.3043 1.4325 -1.7867
C -1.4661 -0.4834 -0.1920
C -1.1055 -0.4677 1.2793
O -1.8276 -0.3687 2.2322
H 1.8454 -0.2190 -0.0294
H 1.1204 -1.8349 -0.1560
H -0.1013 -0.7361 -1.8865
H -0.7635 1.6351 -1.7880
H 0.0095 1.7922 -0.2002
H 1.4711 2.3696 -1.8958
H -1.8752 -1.4682 -0.4197
H -2.2405 0.2543 -0.3910

NC(=O)CS[C@H]1c2cnncc2[C@H]1C(=O)N[C@H]1CCCCS1, C14H18N4O2S2

Harmonic vibrations (cm^-1): 11, 31, 37, 40, 54, 64, 76, 80, 91, 118, 141, 173, 191, 219, 225, 275, 303, 324, 334, 341, 386, 390, 401, 408, 423, 432, 466, 505, 514, 520, 564, 569, 614, 637, 673, 677, 690, 707, 719, 782, 792, 814, 843, 850, 853, 878, 894, 914, 918, 929, 948, 956, 976, 980, 1002, 1026, 1046, 1091, 1092, 1105, 1115, 1135, 1136, 1150, 1156, 1192, 1201, 1215, 1227, 1251, 1255, 1262, 1264, 1278, 1281, 1302, 1308, 1334, 1344, 1347, 1380, 1385, 1395, 1399, 1441, 1472, 1481, 1488, 1491, 1500, 1548, 1609, 1614, 1618, 1748, 1755, 3024, 3027, 3035, 3045, 3064, 3075, 3081, 3082, 3088, 3097, 3111, 3117, 3128, 3191, 3203, 3567, 3601, 3712
Zero-point energy: 8.644 eV
Entropy at 298.15 K (vibrations below 60 cm^-1 counted as 60): 639.0 J/(mol K)
Rotational constants (GHz): 0.344, 0.177, 0.159

40
NC(=O)CS[C@H]1c2cnncc2[C@H]1C(=O)N[C@H]1CCCCS1
N -1.3592 -2.4913 1.2693
C -0.7901 -3.6672 0.9324
O -1.4228 -4.6534 0.5992
C 0.7272 -3.7345 1.0385
S 1.6348 -2.2131 0.7053
C 1.6090 -2.2340 -1.1028
C 0.2960 -2.2757 -1.8726
C -0.8453 -2.9958 -2.1893
N -1.7051 -2.4957 -3.0901
N -1.4777 -1.3341 -3.7049
C -0.3788 -0.6139 -3.4411
C 0.5291 -1.0764 -2.5048
C 1.8269 -0.8036 -1.7748
C 1.8645 0.3307 -0.7656
O 2.8848 0.5772 -0.1523
N 0.6955 1.0054 -0.5949
C 0.4982 1.9226 0.4980
C -0.0479 3.2585 0.0229
C -0.2704 4.2441 1.1654
C -1.2835 3.7503 2.1916
C -0.8405 2.4565 2.8540
S -0.6398 1.1039 1.6684
H -0.8027 -1.6686 1.4301
H -2.3572 -2.4128 1.1976
H 0.9744 -3.9979 2.0679
H 1.0715 -4.5459 0.4009
H 2.3298 -2.9671 -1.4621
H -1.1289 -3.9433 -1.7529
H -0.2810 0.3070 -3.9995
H 2.7273 -0.7447 -2.3816
H -0.1230 0.6768 -1.0814
H 1.4678 2.0466 0.9794
H -0.9871 3.0849 -0.5090
H 0.6667 3.6713 -0.6924
H 0.6843 4.4336 1.6652
H -0.6017 5.1974 0.7533
H -2.2519 3.5952 1.7120
H -1.4180 4.5099 2.9644
H -1.5779 2.1013 3.5721
H 0.1030 2.5961 3.3843

NC(=O)CS[C@H]1c2cnncc2[C@H]1C(=O)N[C@@H]1CCCCS1, C14H18N4O2S2

Harmonic vibrations (cm^-1): 4, 28, 33, 51, 58, 69, 74, 98, 116, 127, 136, 152, 191, 217, 226, 260, 300, 325, 331, 357, 389, 396, 408, 429, 435, 461, 478, 511, 524, 542, 570, 617, 631, 650, 676, 691, 704, 727, 736, 779, 810, 816, 842, 852, 860, 886, 896, 912, 926, 933, 948, 955, 965, 981, 1006, 1025, 1048, 1089, 1104, 1112, 1115, 1134, 1136, 1147, 1152, 1189, 1201, 1212, 1223, 1255, 1259, 1262, 1268, 1272, 1286, 1305, 1317, 1339, 1343, 1354, 1379, 1383, 1394, 1399, 1472, 1479, 1480, 1488, 1491, 1500, 1568, 1613, 1622, 1646, 1710, 1766, 3022, 3026, 3035, 3042, 3073, 3082, 3087, 3087, 3088, 3096, 3096, 3110, 3154, 3193, 3207, 3498, 3604, 3688
Zero-point energy: 8.668 eV
Entropy at 298.15 K (vibrations below 60 cm^-1 counted as 60): 634.8 J/(mol K)
Rotational constants (GHz): 0.306, 0.172, 0.129

40
NC(=O)CS[C@H]1c2cnncc2[C@H]1C(=O)N[C@@H]1CCCCS1
N 1.5003 -2.1543 3.3175
C 0.1967 -2.1536 3.6831
O -0.3275 -3.0427 4.3264
C -0.5708 -0.9341 3.2047
S -1.6225 -1.3030 1.7671
C -0.6637 -2.5415 0.8888
C -1.3365 -2.9371 -0.4098
C -2.4626 -3.4790 -1.0007
N -2.5086 -3.6007 -2.3356
N -1.4888 -3.2157 -3.1033
C -0.3747 -2.6919 -2.5707
C -0.2837 -2.5366 -1.1985
C 0.5682 -2.0881 -0.0270
C 0.9788 -0.6414 0.1157
O 1.6754 -0.2857 1.0613
N 0.5345 0.2004 -0.8352
C 0.7641 1.6252 -0.7824
C -0.5021 2.3801 -0.4068
C -0.2814 3.8874 -0.3379
C 0.1641 4.4806 -1.6693
C 1.4836 3.8928 -2.1415
S 1.4021 2.1060 -2.4165
H 1.8450 -1.4809 2.6465
H 2.0524 -2.9554 3.5658
H -1.2601 -0.6378 3.9913
H 0.1003 -0.1157 2.9598
H -0.4223 -3.3703 1.5529
H -3.3393 -3.8207 -0.4700
H 0.3936 -2.4181 -3.2808
H 1.4511 -2.7010 0.1500
H -0.1031 -0.1517 -1.5312
H 1.5393 1.7872 -0.0344
H -1.2783 2.1483 -1.1408
H -0.8398 2.0006 0.5606
H -1.2024 4.3690 -0.0093
H 0.4746 4.1035 0.4233
H 0.2804 5.5615 -1.5668
H -0.6010 4.3035 -2.4278
H 1.7882 4.3134 -3.0985
H 2.2765 4.0975 -1.4198

NC(=O)CS[C@H]1c2cnncc2[C@@H]1C(=O)N[C@H]1CCCCS1, C14H18N4O2S2

Harmonic vibrations (cm^-1): 17, 31, 37, 42, 63, 75, 88, 94, 102, 108, 129, 183, 200, 221, 232, 250, 281, 298, 340, 353, 361, 388, 394, 418, 426, 466, 483, 507, 538, 568, 573, 605, 619, 661, 676, 688, 710, 715, 763, 770, 808, 816, 834, 854, 861, 894, 898, 904, 925, 936, 948, 955, 962, 986, 1010, 1016, 1031, 1065, 1094, 1103, 1122, 1124, 1137, 1160, 1167, 1175, 1194, 1197, 1220, 1247, 1251, 1272, 1276, 1279, 1284, 1307, 1318, 1341, 1343, 1361, 1378, 1392, 1402, 1412, 1472, 1476, 1482, 1488, 1489, 1506, 1577, 1618, 1628, 1638, 1725, 1740, 3027, 3035, 3042, 3055, 3064, 3068, 3073, 3081, 3092, 3100, 3111, 3115, 3132, 3199, 3218, 3499, 3601, 3736
Zero-point energy: 8.668 eV
Entropy at 298.15 K (vibrations below 60 cm^-1 counted as 60): 634.5 J/(mol K)
Rotational constants (GHz): 0.326, 0.181, 0.135

40
NC(=O)CS[C@H]1c2cnncc2[C@@H]1C(=O)N[C@H]1CCCCS1
N -2.4514 -2.0000 2.5347
C -1.7906 -1.5626 1.4430
O -1.5072 -0.3827 1.2781
C -1.3912 -2.6078 0.4339
S 0.2742 -3.2187 0.7982
C 1.2300 -1.7230 0.4903
C 2.7212 -1.9956 0.5143
C 3.8077 -2.4044 1.2658
N 5.0241 -2.4138 0.7050
N 5.2083 -2.0219 -0.5586
C 4.1832 -1.6205 -1.3227
C 2.9058 -1.6210 -0.7931
C 1.4419 -1.3189 -1.0307
C 1.1779 0.0942 -1.5212
O 1.9180 0.5687 -2.3670
N 0.0904 0.7276 -1.0218
C -0.1655 2.1100 -1.3808
C -1.6159 2.3395 -1.7923
C -2.6194 2.2157 -0.6502
C -2.3545 3.2132 0.4731
C -0.9807 3.0168 1.0954
S 0.3627 3.2769 -0.0904
H -2.5363 -2.9802 2.7258
H -2.5981 -1.3508 3.2866
H -1.4190 -2.1683 -0.5618
H -2.0430 -3.4794 0.4594
H 0.8974 -0.9108 1.1342
H 3.7670 -2.7258 2.2968
H 4.4326 -1.3067 -2.3251
H 0.9551 -2.0208 -1.7109
H -0.4233 0.3168 -0.2511
H 0.4953 2.3223 -2.2182
H -1.8580 1.6264 -2.5832
H -1.6782 3.3416 -2.2201
H -2.5965 1.2033 -0.2402
H -3.6235 2.3705 -1.0476
H -3.1137 3.0976 1.2500
H -2.4313 4.2322 0.0869
H -0.7977 3.7413 1.8880
H -0.8977 2.0191 1.5277

NC(=O)CS[C@H]1c2cnncc2[C@@H]1C(=O)N[C@@H]1CCCCS1, C14H18N4O2S2

Harmonic vibrations (cm^-1): 16, 25, 29, 35, 45, 55, 71, 81, 102, 114, 157, 167, 185, 199, 218, 246, 276, 292, 324, 326, 335, 389, 394, 418, 419, 439, 473, 490, 530, 542, 578, 622, 654, 670, 688, 690, 700, 746, 747, 776, 805, 823, 851, 854, 862, 891, 896, 902, 920, 934, 948, 955, 960, 978, 1003, 1019, 1046, 1090, 1093, 1104, 1127, 1128, 1137, 1156, 1161, 1174, 1183, 1201, 1224, 1233, 1250, 1261, 1274, 1277, 1278, 1302, 1327, 1339, 1343, 1367, 1379, 1394, 1396, 1404, 1468, 1471, 1481, 1488, 1493, 1500, 1596, 1619, 1629, 1637, 1737, 1753, 3020, 3021, 3031, 3038, 3065, 3068, 3073, 3076, 3083, 3087, 3101, 3107, 3136, 3199, 3209, 3466, 3603, 3740
Zero-point energy: 8.648 eV
Entropy at 298.15 K (vibrations below 60 cm^-1 counted as 60): 643.8 J/(mol K)
Rotational constants (GHz): 0.335, 0.150, 0.115

40
NC(=O)CS[C@H]1c2cnncc2[C@@H]1C(=O)N[C@@H]1CCCCS1
N -3.5686 2.0160 2.0543
C -2.3956 1.4733 1.6638
O -2.0762 1.3996 0.4866
C -1.5139 0.9553 2.7762
S -1.8367 -0.8029 3.0908
C -0.6321 -1.5883 2.0111
C -0.7365 -3.0990 2.0559
C -0.6754 -4.2343 2.8443
N -0.8379 -5.4345 2.2744
N -1.0434 -5.5544 0.9592
C -1.1077 -4.4807 0.1624
C -0.9730 -3.2168 0.7102
C -0.9358 -1.7278 0.4516
C 0.2061 -1.2647 -0.4367
O 1.0652 -2.0364 -0.8265
N 0.2021 0.0668 -0.6841
C 1.2016 0.6882 -1.5097
C 1.7044 1.9796 -0.8846
C 2.7930 2.6504 -1.7170
C 2.3273 3.0326 -3.1173
C 1.8745 1.8203 -3.9149
S 0.4647 0.9798 -3.1551
H -3.8734 1.9690 3.0074
H -4.2357 2.2582 1.3437
H -0.4706 1.0845 2.4959
H -1.6983 1.4822 3.7109
H 0.3622 -1.1906 2.2175
H -0.5043 -4.2431 3.9114
H -1.2639 -4.6859 -0.8863
H -1.8825 -1.2697 0.1693
H -0.5852 0.6202 -0.3606
H 2.0138 -0.0298 -1.6249
H 2.0947 1.7400 0.1081
H 0.8572 2.6585 -0.7551
H 3.6467 1.9705 -1.7985
H 3.1493 3.5379 -1.1930
H 1.5035 3.7462 -3.0517
H 3.1455 3.5224 -3.6501
H 2.6932 1.1061 -4.0259
H 1.5419 2.1014 -4.9130